# Bonds broken and formed, calculated (isolated molecules, 298.15 K, bond dissociation enthalpies in kJ/mol, ±1.8 kJ/mol)

SC=CCBr + methane, C → CC(Br)C=CS + hydrogen, [H][H]; broken C-H in SC=CCBr 349.7, C-H in methane, C 438.0; formed C-C in CC(Br)C=CS 310.1, H-H in hydrogen, [H][H] 435.4; ΔH 787.7 - 745.5 = 42.2 kJ/mol

OCCNCBr + hydrogen fluoride, F → FCCNCBr + water, O; broken C-O in OCCNCBr 398.2, F-H in hydrogen fluoride, F 570.3; formed C-F in FCCNCBr 473.0, O-H in water, O 496.4; ΔH 968.5 - 969.4 = -0.9 kJ/mol